Binding of pairs of molecules (computed, isolated molecules, best geometry found, against the relaxed molecules far apart, ±0.1 kcal/mol):

| pair | energy gained on contact (kcal/mol) | closest contact |
| --- | --- | --- |
| C/C=C/CBr with ethane, CC | 2.4 | H···H 2.70 Å |
| C=CC(=C)C=C with fluoroform, FC(F)F | 2.8 | C···H 2.73 Å |

20
C/C=C/CBr and CC, energy gained on contact 2.4 kcal/mol
C -0.09 0.63 2.11
C 1.04 0.40 1.16
C 1.27 1.12 0.06
C 2.40 0.85 -0.86
Br 1.74 0.24 -2.60
H 0.28 0.83 3.12
H -0.73 -0.24 2.16
H -0.69 1.48 1.79
H 1.71 -0.43 1.39
H 0.61 1.94 -0.20
H 3.05 0.06 -0.49
H 2.98 1.74 -1.09
C -1.39 -1.75 -0.65
C -2.00 -0.40 -0.99
H -1.20 -2.33 -1.55
H -0.43 -1.63 -0.14
H -2.04 -2.34 -0.01
H -2.20 0.18 -0.09
H -2.95 -0.52 -1.51
H -1.34 0.18 -1.62

19
C=CC(=C)C=C and FC(F)F, energy gained on contact 2.8 kcal/mol
C -2.01 0.75 0.82
C -0.86 0.11 1.04
C 0.45 0.52 0.50
C 1.55 -0.17 0.84
C 0.51 1.66 -0.43
C 1.45 2.60 -0.40
H -2.06 1.65 0.22
H -2.93 0.38 1.24
H -0.86 -0.78 1.65
H 2.52 0.08 0.43
H 1.50 -1.00 1.54
H -0.27 1.72 -1.18
H 1.47 3.40 -1.12
H 2.22 2.59 0.36
F -1.78 -2.64 -1.50
C -0.51 -2.64 -1.10
F -0.46 -3.18 0.12
F 0.18 -3.42 -1.93
H -0.11 -1.64 -1.09